Isomers (computed, isolated molecules, 298.15 K)

**C5H8N2O (±0.18 kcal/mol)**

{"isomer": "C=C[C@H]1NC(=O)[C@H]1N", "delta_h_relative_to_the_lowest_isomer_listed_kcal_per_mol": 0.0}
{"isomer": "C=C[C@H]1NC(=O)[C@@H]1N", "delta_h_relative_to_the_lowest_isomer_listed_kcal_per_mol": 0.1}

**C7H9ClO2 (±0.2 kcal/mol)**

{"isomer": "C=C/C=C(\\Cl)C(=O)CCO", "delta_h_relative_to_the_lowest_isomer_listed_kcal_per_mol": 0.0}
{"isomer": "C=C/C=C(/Cl)C(=O)CCO", "delta_h_relative_to_the_lowest_isomer_listed_kcal_per_mol": 2.7}

**C7H12BrNO (±0.2 kcal/mol)**

{"isomer": "CC(=O)N[C@H]1CC[C@@H](Br)C1", "delta_h_relative_to_the_lowest_isomer_listed_kcal_per_mol": 0.0}
{"isomer": "CC(=O)N[C@H]1CC[C@H](Br)C1", "delta_h_relative_to_the_lowest_isomer_listed_kcal_per_mol": 0.2}

**C9H20N2O (±0.2 kcal/mol)**

{"isomer": "CCO[C@H]1CCCC[C@H]1C(N)N", "delta_h_relative_to_the_lowest_isomer_listed_kcal_per_mol": 0.7}
{"isomer": "CCO[C@H]1CCCC[C@@H]1C(N)N", "delta_h_relative_to_the_lowest_isomer_listed_kcal_per_mol": 0.0}

**C15H21BrN4O2 (±0.3 kcal/mol)**

{"isomer": "O=C([C@H]1CC[C@]2(Br)CNC[C@H]2C1)[C@@H]1CNCCc2nonc21", "delta_h_relative_to_the_lowest_isomer_listed_kcal_per_mol": 5.2}
{"isomer": "O=C([C@H]1CC[C@@]2(Br)CNC[C@H]2C1)[C@H]1CNCCc2nonc21", "delta_h_relative_to_the_lowest_isomer_listed_kcal_per_mol": 0.0}
{"isomer": "O=C([C@H]1CC[C@@]2(Br)CNC[C@H]2C1)[C@@H]1CNCCc2nonc21", "delta_h_relative_to_the_lowest_isomer_listed_kcal_per_mol": 2.0}
{"isomer": "O=C([C@H]1CC[C@]2(Br)CNC[C@@H]2C1)[C@H]1CNCCc2nonc21", "delta_h_relative_to_the_lowest_isomer_listed_kcal_per_mol": 2.1}

**C16H23NO2SSi (±0.3 kcal/mol)**

{"isomer": "C#C/C=C(\\[C@]1(C)Oc2oc(C(C)(C)C)nc2S1)[Si](C)(C)C", "delta_h_relative_to_the_lowest_isomer_listed_kcal_per_mol": 0.0}
{"isomer": "C#C/C=C(/[C@]1(C)Oc2oc(C(C)(C)C)nc2S1)[Si](C)(C)C", "delta_h_relative_to_the_lowest_isomer_listed_kcal_per_mol": 0.6}

**C9H11F2N3 (±0.6 kcal/mol)**

{"isomer": "CC(C)(CC(F)F)c1nc[nH]c1C#N", "delta_h_relative_to_the_lowest_isomer_listed_kcal_per_mol": 0.0}
{"isomer": "CN(c1ncncc1C(F)F)C1CC1", "delta_h_relative_to_the_lowest_isomer_listed_kcal_per_mol": 31.3}
{"isomer": "C=C[C@H](C(F)F)N(C)c1ccnnc1", "delta_h_relative_to_the_lowest_isomer_listed_kcal_per_mol": 51.7}
{"isomer": "C#Cc1c(C(F)(F)C(C)C)nnn1C", "delta_h_relative_to_the_lowest_isomer_listed_kcal_per_mol": 56.7}

**C8H15NO2Si (±0.5 kcal/mol)**

{"isomer": "CC(=O)O/N=C/C=C/[Si](C)(C)C", "delta_h_relative_to_the_lowest_isomer_listed_kcal_per_mol": 42.6}
{"isomer": "CC(=O)[C@](O)(C#N)C[Si](C)(C)C", "delta_h_relative_to_the_lowest_isomer_listed_kcal_per_mol": 8.5}
{"isomer": "CC(=O)C[C@](O)(C#N)[Si](C)(C)C", "delta_h_relative_to_the_lowest_isomer_listed_kcal_per_mol": 9.2}
{"isomer": "C[Si](C)(C)/C=C/[C@H](C=O)C(N)=O", "delta_h_relative_to_the_lowest_isomer_listed_kcal_per_mol": 8.1}
{"isomer": "CC(=O)NCC(=C=O)[Si](C)(C)C", "delta_h_relative_to_the_lowest_isomer_listed_kcal_per_mol": 1.5}
{"isomer": "C[Si](C)(C)/C=C/C(=O)CC(N)=O", "delta_h_relative_to_the_lowest_isomer_listed_kcal_per_mol": 0.0}
{"isomer": "C[Si](C)(C)CC(=O)[C@H](O)CC#N", "delta_h_relative_to_the_lowest_isomer_listed_kcal_per_mol": 4.1}
{"isomer": "C[Si](C)(C)/C=C/C=N/CC(=O)O", "delta_h_relative_to_the_lowest_isomer_listed_kcal_per_mol": 12.1}
{"isomer": "COC(=O)/C=C/C=N/[Si](C)(C)C", "delta_h_relative_to_the_lowest_isomer_listed_kcal_per_mol": 6.3}
{"isomer": "C[Si](C)(C)CC(=O)/N=C/[C@H]1CO1", "delta_h_relative_to_the_lowest_isomer_listed_kcal_per_mol": 35.8}
{"isomer": "C[Si](C)(C)CC(=O)C[C@H](O)C#N", "delta_h_relative_to_the_lowest_isomer_listed_kcal_per_mol": 7.5}
{"isomer": "C[Si](C)(C)C[C@](O)(C#N)[C@@H]1CO1", "delta_h_relative_to_the_lowest_isomer_listed_kcal_per_mol": 37.1}